Conformers of CS[C@](O)(C#N)CCCl, computed (isolated molecules, atoms numbered as in the SMILES, hydrogens last, machine-learned potential, ±0.004 eV):

conformer: shape | energy above the lowest (eV)
1: C1-S2-C3-O4 60°; S2-C3-O4-H13 71°; S2-C3-C7-C8 -50°; C3-C7-C8-Cl9 -64° | 0.000
2: C1-S2-C3-O4 65°; S2-C3-O4-H13 46°; S2-C3-C7-C8 -179°; C3-C7-C8-Cl9 177° | 0.013
3: C1-S2-C3-O4 63°; S2-C3-O4-H13 53°; S2-C3-C7-C8 63°; C3-C7-C8-Cl9 177° | 0.025
4: C1-S2-C3-O4 -66°; S2-C3-O4-H13 -52°; S2-C3-C7-C8 57°; C3-C7-C8-Cl9 179° | 0.035
5: C1-S2-C3-O4 60°; S2-C3-O4-H13 78°; S2-C3-C7-C8 -169°; C3-C7-C8-Cl9 84° | 0.048